# Reaction thermochemistry, computed (isolated molecules, 298.15 K, ±2 kJ/mol)

reaction                                                                   type                                reaction enthalpy (kJ/mol)  Gibbs energy of reaction (kJ/mol)
Cc1cocc1Br + Cl (hydrogen chloride) -> Cc1cocc1Cl + Br (hydrogen bromide)  exchange of bromine for chlorine    6.6                         6.6
Cc1cocc1Br + ClCl (chlorine) -> ClCc1cocc1Br + Cl (hydrogen chloride)      chlorination of a saturated carbon  -108.5                      -105.9